## Enthalpies of isomers, computed (gas phase, 298.15 K)

### C9H16OS (±0.02 eV)

| isomer | relative enthalpy (eV) |
| --- | --- |
| CS[C@H]1CCC[C@H](C2CC2)O1 | 1.250 |
| CC(=O)CCSCC1CCC1 | 1.117 |
| CC(C)(C)[C@H]1CC[C@@H](S)C1=O | 0.000 |

### C8H14ClN (±0.009 eV)

| isomer | relative enthalpy (eV) |
| --- | --- |
| C=C[C@H](CCl)N/C=C\CC | 0.016 |
| C=C[C@H](CCl)N/C=C/CC | 0.000 |

### C12H13NO3 (±0.011 eV)

| isomer | relative enthalpy (eV) |
| --- | --- |
| O=[N+]([O-])c1ccc(/C(=C/CO)C2CC2)cc1 | 0.010 |
| O=[N+]([O-])c1ccc(/C(=C\CO)C2CC2)cc1 | 0.000 |

### C6H11NS (±0.008 eV)

| isomer | relative enthalpy (eV) |
| --- | --- |
| C1C[C@H]2CSC[C@@H]2N1 | 0.277 |
| C1C[C@H]2CSC[C@H]2N1 | 0.000 |

### C13H12N2O (±0.011 eV)

| isomer | relative enthalpy (eV) |
| --- | --- |
| O/N=C(/Cc1ccncc1)c1ccccc1 | 0.091 |
| O/N=C(\Cc1ccncc1)c1ccccc1 | 0.000 |

### C18H15NO2 (±0.04 eV)

| isomer | relative enthalpy (eV) |
| --- | --- |
| COc1cncc(C(=O)Cc2cccc3ccccc23)c1 | 0.032 |
| COc1ccccc1CC(=O)c1cncc2ccccc12 | 0.000 |